Enthalpies of homolysis of CSc1ccc(C(N)=O)cc1 (calculated, gas phase, 298.15 K, from a machine-learned potential, ±0.5 kcal/mol):

| bond | radicals formed | enthalpy of homolysis (kcal/mol) |
| --- | --- | --- |
| C-H | CSc1[c]cc(C(N)=O)cc1 + [H] | 113.5 |
| C-H | CSc1c[c]c(C(N)=O)cc1 + [H] | 110.7 |
| N-H | CSc1ccc(C([NH])=O)cc1 + [H] | 110.0 |
| C-C | CSc1cc[c]cc1 + N[C]=O | 101.7 |
| C-N | CSc1ccc([C]=O)cc1 + [NH2] | 97.6 |
| C-H | [CH2]Sc1ccc(C(N)=O)cc1 + [H] | 94.3 |
| C-S | C[S] + NC(=O)c1cc[c]cc1 | 87.0 |
| C-S | [CH3] + NC(=O)c1ccc([S])cc1 | 68.4 |